Enthalpies of isomers (calculated, isolated molecules, 298.15 K, ±0.01 eV)

C7H10N2O4:

| isomer | enthalpy above the lowest of these (eV) |
| --- | --- |
| COC(=O)[C@@H]1C(=O)NC(=O)[C@H]1CN | 0.000 |
| COC(=O)[C@@H]1C(=O)NC(=O)[C@@H]1CN | 0.091 |

C12H13BrO:

| isomer | enthalpy above the lowest of these (eV) |
| --- | --- |
| C=CO[C@@H](/C=C\Br)Cc1ccccc1 | 0.000 |
| C=CO[C@@H](/C=C/Br)Cc1ccccc1 | 0.050 |

C7H9NO3:

| isomer | enthalpy above the lowest of these (eV) |
| --- | --- |
| C=C(C)/C=N/C(=O)CC(=O)O | 0.000 |
| C=C(C)/C=N\C(=O)CC(=O)O | 0.106 |

C14H25N:

| isomer | enthalpy above the lowest of these (eV) |
| --- | --- |
| C1CCC[C@@]23CCNC[C@@H]2CC[C@@H]3CC1 | 0.000 |
| C1CCC[C@@]23CCNC[C@@H]2CC[C@H]3CC1 | 0.032 |
| C1CCC[C@@]23CCNC[C@H]2CC[C@H]3CC1 | 0.238 |
| C1CCC[C@@]23CCNC[C@H]2CC[C@@H]3CC1 | 0.390 |